## Calculated reaction energies (isolated molecules, 298.15 K, machine-learned potential, ±2 kJ/mol)

reaction: type, reaction enthalpy (kJ/mol), ΔG (kJ/mol), log10 K
- CC#CCC(C)N=O + [H][H] ⇌ CC=CCC(C)N=O: hydrogenation of the C#C bond to C=C, -161.9, -121.8, 21.3
- CC#CCC(C)N=O + ClCl ⇌ CC#CCC(C)(Cl)N=O + Cl: chlorination of a saturated carbon, -125.7, -121.1, 21.2
- CC#CCC(C)N=O + C ⇌ C#CC + CCC(C)N=O: exchange of groups with methane, 22.9, 22.1, -3.9
- CC#CCC(C)N=O + ClCl ⇌ CC#CCC(CCl)N=O + Cl: chlorination of a saturated carbon, -113.4, -108.7, 19.0